Enthalpies of isomers (computed, isolated molecules, 298.15 K, ±0.3 kcal/mol)

C6H11NO

| isomer | enthalpy above the lowest of these (kcal/mol) |
| --- | --- |
| CO[C@@H]1[C@H]2CCN[C@H]21 | 33.5 |
| C1C[C@@H]2CNO[C@@H]2C1 | 28.8 |
| CO[C@@]12CCC[C@@H]1N2 | 23.7 |
| C1CN[C@@H]2OC[C@@H]2C1 | 18.2 |
| C1C[C@@H]2NCO[C@@H]2C1 | 0.0 |

C12H18ClF2N3O4S

| isomer | enthalpy above the lowest of these (kcal/mol) |
| --- | --- |
| NC(=O)[C@@H]1CC[C@@](OCC(=O)N[C@H]2SCOC[C@@H]2Cl)(C(F)F)N1 | 2.4 |
| NC(=O)[C@@H]1CC[C@@](OCC(=O)N[C@@H]2SCOC[C@@H]2Cl)(C(F)F)N1 | 0.2 |
| NC(=O)[C@@H]1CC[C@](OCC(=O)N[C@@H]2SCOC[C@H]2Cl)(C(F)F)N1 | 0.1 |
| NC(=O)[C@@H]1CC[C@](OCC(=O)N[C@@H]2SCOC[C@@H]2Cl)(C(F)F)N1 | 0.0 |

C11H13NO

| isomer | enthalpy above the lowest of these (kcal/mol) |
| --- | --- |
| C/C(=C/Cc1ccccc1)C(N)=O | 0.5 |
| C/C(=C\Cc1ccccc1)C(N)=O | 0.0 |